Bonds broken and formed, calculated (isolated molecules, 298.15 K, bond dissociation enthalpies in kcal/mol, machine-learned potential, ±0.6 kcal/mol):

CC(C)COC(=O)C(O)C(C)(C)C + chloromethane, CCl → ethane, CC + CC(Cl)COC(=O)C(O)C(C)(C)C
Broken: C-C in CC(C)COC(=O)C(O)C(C)(C)C 89.0, C-Cl in chloromethane, CCl 83.6
Formed: C-C in ethane, CC 90.0, C-Cl in CC(Cl)COC(=O)C(O)C(C)(C)C 84.0
ΔH = 172.6 - 174.0 = -1.4 kcal/mol